Isomers, calculated (gas phase, 298.15 K):

**C11H11NO (±1 kJ/mol)**

isomer: enthalpy above the lowest of these (kJ/mol)
C(/C=C\[C@H]1CO1)=C/c1ccncc1: 14.8
C(=C/c1ccncc1)/C=C/[C@H]1CO1: 7.8
C(=C/[C@H]1CO1)/C=C/c1ccncc1: 4.8
C(/C=C/[C@H]1CO1)=C\c1ccncc1: 0.0

**C4H6ClFN2 (±1.5 kJ/mol)**

N#C[C@](N)(CF)CCl: 27.0
N#C[C@](N)(Cl)CCF: 19.5
N#C[C@](N)(F)CCCl: 0.0

**C3H5ClN2O3 (±1.7 kJ/mol)**

O=C(C[N+](=O)[O-])NCCl: 8.8
O=NOCC(=O)NCCl: 4.8
O=C(CCl)NC[N+](=O)[O-]: 0.0

**C6H3ClO (±1.5 kJ/mol)**

C#Cc1cocc1Cl: 4.0
C#Cc1ccc(Cl)o1: 0.0

**C8H17NO2S (±0.9 kJ/mol)**

CC(C)[C@H]1CC[C@H](S(N)(=O)=O)C1: 0.2
CC(C)[C@H]1CC[C@@H](S(N)(=O)=O)C1: 0.0

**C5H8N2O3S (±2 kJ/mol)**

CC(=O)ONC(=S)N[C@H]1CO1: 341.6
C[S@](=O)N[C@H](CC#N)C(=O)O: 151.0
COC(=O)NC(=S)NC(C)=O: 23.2
CC(=O)CNC(=S)NC(=O)O: 0.0